Bond lengths and angles (computed, gas phase, atoms numbered as in the SMILES, hydrogens last):

**C=CC[C@@H](C=O)CC(=O)OC**

bond	length (Å)
C1=C2	1.332
C2-C3	1.496
C3-C4	1.538
C4-C5	1.509
C5=O6	1.206
C4-C7	1.515
C7-C8	1.505
C8=O9	1.205
C8-O10	1.339
O10-C11	1.432

angle	value (degrees)
C1-C2-C3	124.3
C2-C3-C4	112.3
C3-C4-C5	108.2
C3-C4-C7	112.4
C5-C4-C7	111.2
C4-C5-O6	124.4
C4-C7-C8	111.8
C7-C8-O9	125.1
C7-C8-O10	111.3
O9-C8-O10	123.6
C8-O10-C11	114.5

**C=CC[C@@H](C=O)CC(C)(C)C**

bond	length (Å)
C1=C2	1.332
C2-C3	1.495
C3-C4	1.544
C4-C5	1.511
C5=O6	1.206
C4-C7	1.524
C7-C8	1.537
C8-C9	1.527
C8-C10	1.528
C8-C11	1.527

angle	value (degrees)
C1-C2-C3	124.6
C2-C3-C4	112.0
C3-C4-C5	106.5
C3-C4-C7	112.3
C5-C4-C7	113.5
C4-C5-O6	125.5
C4-C7-C8	116.1
C7-C8-C9	107.7
C7-C8-C10	110.4
C7-C8-C11	111.5
C9-C8-C10	108.7
C9-C8-C11	109.0
C10-C8-C11	109.6

**C=CC[C@@H](C=O)C[C@@H]1CO1**

bond	length (Å)
C1=C2	1.332
C2-C3	1.497
C3-C4	1.541
C4-C5	1.506
C5=O6	1.207
C4-C7	1.523
C7-C8	1.499
C8-C9	1.460
C9-O10	1.432
O10-C8	1.434

angle	value (degrees)
C1-C2-C3	124.3
C2-C3-C4	112.8
C3-C4-C5	109.0
C3-C4-C7	114.2
C5-C4-C7	111.7
C4-C5-O6	125.0
C4-C7-C8	111.6
C7-C8-C9	121.9
C7-C8-O10	115.4
C9-C8-O10	59.3
C8-C9-O10	59.4
C9-O10-C8	61.3